# Deprotonation enthalpy by substituent (calculated, isolated molecules, 298.15 K, from a machine-learned potential, ±2 kJ/mol)

| substituent | molecule | product | deprotonation enthalpy (kJ/mol) |
| --- | --- | --- | --- |
| acetyl | CC(=O)CNC(=O)NCN | CC(=O)[CH-]NC(=O)NCN | 1470.7 |
| methylsulfonyl | CS(=O)(=O)CNC(=O)NCN | CS(=O)(=O)[CH-]NC(=O)NCN | 1491.1 |
| methoxycarbonyl | COC(=O)CNC(=O)NCN | COC(=O)[CH-]NC(=O)NCN | 1492.0 |
| carboxy | NCNC(=O)NCC(=O)O | NCNC(=O)N[CH-]C(=O)O | 1471.0 |
| formyl | NCNC(=O)NCC=O | NCNC(=O)N[CH-]C=O | 1445.6 |
| nitro | NCNC(=O)NC[N+](=O)[O-] | NCNC(=O)N[CH-][N+](=O)[O-] | 1428.8 |
| cyano | N#CCNC(=O)NCN | N#C[CH-]NC(=O)NCN | 1492.5 |
| carbamoyl | NCNC(=O)NCC(N)=O | NCNC(=O)N[CH-]C(N)=O | 1502.9 |